## Reaction energies, computed (isolated molecules, 298.15 K, ±0.8 kcal/mol)

reaction	heat of reaction (kcal/mol)	Gibbs energy of reaction (kcal/mol)
COc1ccc2c(C=O)c[nH]c2c1 + CN ⇌ CN=Cc1c[nH]c2cc(OC)ccc12 + O	-3.7	-2.6
COc1ccc2c(C=O)c[nH]c2c1 + O ⇌ COc1ccc2c(C(O)O)c[nH]c2c1	-1.7	9.3
COc1ccc2c(C=O)c[nH]c2c1 + ClCl ⇌ O=Cc1c[nH]c2cc(OCCl)ccc12 + Cl	-30.4	-29.5
COc1ccc2c(C=O)c[nH]c2c1 + OO ⇌ COc1ccc2c(C(=O)O)c[nH]c2c1 + O	-87.3	-86.0
O=C1CCC1c1ccc([N+](=O)[O-])cc1 + [H][H] ⇌ O=[N+]([O-])c1ccc(C2CCC2O)cc1	-14.6	-5.7
O=C1CCC1c1ccc([N+](=O)[O-])cc1 + 3 [H][H] ⇌ Nc1ccc(C2CCC2=O)cc1 + 2 O	-108.8	-105.7
O=C1CCC1c1ccc([N+](=O)[O-])cc1 + C#N ⇌ N#CC1(O)CCC1c1ccc([N+](=O)[O-])cc1	-10.8	0.7
O=C1CCC1c1ccc([N+](=O)[O-])cc1 + ClCl ⇌ O=C1C(Cl)CC1c1ccc([N+](=O)[O-])cc1 + Cl	-26.9	-26.1
C=Cc1ccc(S)cn1 + O ⇌ OCCc1ccc(S)cn1	-8.9	2.6
C=Cc1ccc(S)cn1 + BrBr ⇌ Sc1ccc(C(Br)CBr)nc1	-26.7	-15.3
C=Cc1ccc(S)cn1 + Br ⇌ CC(Br)c1ccc(S)cn1	-15.9	-5.2
C=Cc1ccc(S)cn1 + Br ⇌ Sc1ccc(CCBr)nc1	-15.1	-4.6
COc1ccc(C(C)=O)c2c1NCC2C + ClCl ⇌ CC(=O)c1ccc(OCCl)c2c1C(C)CN2 + Cl	-29.4	-28.7
COc1ccc(C(C)=O)c2c1NCC2C + C ⇌ CC + COc1ccc(C=O)c2c1NCC2C	7.9	7.1
COc1ccc(C(C)=O)c2c1NCC2C + C#N ⇌ COc1ccc(C(C)(O)C#N)c2c1NCC2C	-5.0	6.4
COc1ccc(C(C)=O)c2c1NCC2C + ClCl ⇌ COc1c(Cl)cc(C(C)=O)c2c1NCC2C + Cl	-26.1	-26.1